Electron affinities of radicals (calculated, gas phase, 298.15 K, machine-learned potential, ±2 kJ/mol)

radical	anion	electron affinity (kJ/mol)
C=C[C](SC=CN(C)C)C(=O)OC	C=C[C-](SC=CN(C)C)C(=O)OC	185.2
C=Cc1ccc(C([O])=O)o1	C=Cc1ccc(C(=O)[O-])o1	361.5
[C]#CCCCN=O	[C-]#CCCCN=O	310.2
[NH]C(=O)c1cc(Cc2ccccc2)[nH]n1	[NH-]C(=O)c1cc(Cc2ccccc2)[nH]n1	271.1
NC(=O)C1=N[N]C(Cc2ccccc2)=C1	NC(=O)c1cc(Cc2ccccc2)[n-]n1	338.4
[CH2]C(=O)Oc1cc(-c2ccccc2)c(CO)o1	[CH2-]C(=O)Oc1cc(-c2ccccc2)c(CO)o1	239.6
CC(=O)Oc1cc(-c2ccccc2)c(C[O])o1	CC(=O)Oc1cc(-c2ccccc2)c(C[O-])o1	237.3
[NH]C1CCC1Cl	[NH-]C1CCC1Cl	126.4
[CH2]C(=O)OC1CCC(C=C)C(N(C)C)C1	C=CC1CCC(OC([CH2-])=O)CC1N(C)C	179.7
[CH2]C(=O)C(O)N(C)C	[CH2-]C(=O)C(O)N(C)C	222.2
CC(=O)[C](O)N(C)C	CC(=O)[C-](O)N(C)C	112.6